Calculated enthalpies of isomers (isolated molecules, 298.15 K)

C12H13ClO (±3 kJ/mol):

isomer	enthalpy above the lowest of these (kJ/mol)
C=C(CO/C=C\Cl)Cc1ccccc1	26
C=C(C)CO/C=C\c1ccc(Cl)cc1	0

C7H9BO3S (±2 kJ/mol):

isomer	enthalpy above the lowest of these (kJ/mol)
O=C[C@@H](Cc1cccs1)B(O)O	29
C[S@@](=O)c1ccc(B(O)O)cc1	64
OB(O)/C=C\OCc1cccs1	97
C[S@@](=O)c1cccc(B(O)O)c1	62
O=C(CB(O)O)Cc1cccs1	0

C6H12N2O (±1.7 kJ/mol):

isomer	enthalpy above the lowest of these (kJ/mol)
C=CNC(=O)NC(C)C	0
C=CCNC(=O)NCC	29
CNC(=O)NC1CCC1	49

C14H25N3O4 (±4 kJ/mol):

isomer	enthalpy above the lowest of these (kJ/mol)
CO[C@@H]1CC[C@@H](/N=C/[C@@H]2C[C@@H](C(=O)O)C[C@@H](N)N2)C[C@H]1O	170
CC[C@@H]1CCC[C@@H]2C[C@@H](O)N(C(=O)OC)[C@@](N)(C(N)=O)[C@@H]12	0

C13H16O2 (±3 kJ/mol):

isomer	enthalpy above the lowest of these (kJ/mol)
C=CC[C@@H](Cc1ccc(C)cc1)C(=O)O	9
Cc1ccc([C@@H](CC2CC2)C(=O)O)cc1	37
O=C(O)[C@@H](CCc1ccccc1)C1CC1	42
C=C(C)C[C@@H](C(=O)O)c1ccc(C)cc1	0
O=C(O)[C@@H](Cc1ccccc1)C1CCC1	32

C7H13NO4 (±0.9 kJ/mol):

isomer	enthalpy above the lowest of these (kJ/mol)
O=[N+]([O-])C[C@@H](O)[C@H](O)C1CCC1	2
O=[N+]([O-])C[C@@H](O)[C@@H](O)C1CCC1	0